Geometry and vibrations (calculated, isolated molecules, Å, at the energy minimum)

C=CCCC(=O)OC(=O)CNC(C)=O, C9H13NO4

27
C=CCCC(=O)OC(=O)CNC(C)=O
C 1.31 -1.92 -1.31
O 0.71 0.46 -1.81
H -1.41 -1.83 1.59
C 0.56 2.34 -0.40
H 0.35 3.77 1.17
H 1.18 3.04 -0.96
C -0.45 1.95 1.90
H -0.43 2.38 -0.85
O 1.60 -0.81 -3.41
H -2.77 -1.68 0.46
O 2.00 0.46 0.04
C -0.95 -2.20 -0.50
H -2.15 -3.27 0.87
H -2.06 0.62 2.11
H 1.16 -2.81 -1.92
C -1.37 1.10 1.44
H 2.31 -1.93 -0.89
O -1.33 -2.45 -1.63
H 1.54 2.54 1.49
N 0.35 -1.90 -0.24
C -1.87 -2.24 0.69
C 0.55 2.70 1.07
H 0.63 -1.55 0.66
H -0.42 2.15 2.96
H -1.46 0.85 0.39
C 1.25 -0.75 -2.28
C 1.17 0.99 -0.65

Harmonic vibrations (cm^-1): 20, 34, 57, 62, 85, 91, 99, 131, 143, 174, 246, 280, 297, 329, 339, 404, 444, 480, 520, 554, 560, 585, 626, 650, 686, 715, 792, 851, 870, 907, 936, 969, 1005, 1011, 1029, 1041, 1054, 1066, 1120, 1130, 1166, 1191, 1237, 1265, 1276, 1328, 1332, 1385, 1390, 1407, 1415, 1444, 1455, 1474, 1479, 1482, 1495, 1547, 1695, 1751, 1800, 1863, 3044, 3059, 3060, 3083, 3094, 3121, 3141, 3144, 3153, 3155, 3157, 3234, 3659
Zero-point energy: 5.912 eV
Entropy at 298.15 K (vibrations below 60 cm^-1 counted as 60): 524.7 J/(mol K)
Rotational constants (GHz): 0.850, 0.585, 0.401

C=CCCC(=O)OC(=O)CP(C)C, C9H15O3P

28
C=CCCC(=O)OC(=O)CP(C)C
H -3.33 0.47 0.49
H 3.31 0.12 -1.29
H -0.85 1.83 0.37
H -1.06 2.00 2.13
H -1.39 -1.66 3.39
H -3.25 0.75 2.25
H -1.07 -2.04 -2.74
H 2.78 -0.81 -3.42
C 1.43 0.83 -0.73
H 0.15 -0.81 3.32
H 1.92 0.71 -3.35
P -1.23 -0.34 1.37
C -0.60 1.41 1.34
C 0.68 -1.00 -3.25
H -1.32 0.06 3.80
C -0.92 -0.71 3.14
C -0.17 -1.55 -2.39
H -3.58 -0.87 1.60
O 0.73 1.66 -1.24
O 1.66 0.75 0.62
O 1.43 1.91 2.50
C 2.27 -0.19 -1.44
C 1.96 -0.29 -2.92
H -0.03 -1.51 -1.32
C 0.88 1.45 1.55
C -3.02 0.05 1.44
H 2.16 -1.14 -0.93
H 0.45 -1.07 -4.31

Harmonic vibrations (cm^-1): 16, 25, 34, 52, 80, 100, 121, 143, 177, 194, 206, 227, 258, 275, 279, 324, 350, 432, 517, 536, 552, 592, 647, 693, 697, 732, 764, 811, 825, 842, 856, 897, 913, 940, 951, 968, 978, 1005, 1028, 1043, 1094, 1122, 1157, 1217, 1221, 1234, 1274, 1321, 1331, 1336, 1390, 1414, 1453, 1455, 1466, 1469, 1473, 1477, 1479, 1481, 1698, 1818, 1837, 3027, 3030, 3039, 3059, 3073, 3076, 3107, 3118, 3118, 3128, 3129, 3145, 3147, 3155, 3235
Zero-point energy: 6.192 eV
Entropy at 298.15 K (vibrations below 60 cm^-1 counted as 60): 533.0 J/(mol K)
Rotational constants (GHz): 0.954, 0.468, 0.363

C=CCCC(=O)OC(=O)CS(C)(=O)=O, C8H12O5S

26
C=CCCC(=O)OC(=O)CS(C)(=O)=O
O -1.61 -0.34 0.29
O -3.30 0.33 1.56
C -0.79 -0.04 -0.79
C 1.09 -0.89 -2.21
H -0.94 0.19 3.40
C 2.14 -1.94 -2.33
H 3.02 -3.54 -3.39
C -2.29 0.62 0.99
S -0.09 1.91 2.03
H -1.37 2.41 0.17
H 0.80 -1.18 -0.08
O 0.78 1.01 1.34
O 0.31 3.27 2.26
C 2.25 -2.79 -3.36
H -2.31 2.63 1.68
H 1.55 0.10 -2.12
H -1.26 1.82 4.07
O -0.95 0.95 -1.45
H 0.48 -0.86 -3.12
H 1.56 -2.74 -4.20
C 0.21 -1.13 -1.00
C -0.54 1.18 3.57
H 0.39 1.13 4.14
H 2.84 -2.02 -1.51
H -0.33 -2.07 -1.07
C -1.64 1.98 1.13

Harmonic vibrations (cm^-1): 24, 28, 45, 60, 79, 88, 123, 143, 173, 192, 221, 274, 286, 296, 349, 358, 416, 448, 454, 500, 545, 554, 642, 663, 730, 742, 795, 818, 832, 922, 940, 952, 966, 976, 995, 1007, 1026, 1080, 1095, 1129, 1148, 1192, 1233, 1251, 1268, 1305, 1318, 1331, 1360, 1386, 1411, 1442, 1458, 1460, 1463, 1464, 1494, 1698, 1823, 1839, 3048, 3059, 3062, 3091, 3103, 3110, 3141, 3149, 3168, 3176, 3178, 3238
Zero-point energy: 5.445 eV
Entropy at 298.15 K (vibrations below 60 cm^-1 counted as 60): 530.0 J/(mol K)
Rotational constants (GHz): 1.067, 0.329, 0.288